Enthalpies of isomers, calculated (gas phase, 298.15 K)

C11H15ClN2O (±3 kJ/mol)

isomer,relative enthalpy (kJ/mol)
CC(=O)N[C@H](Cl)CCc1ccc(N)cc1,0
N[C@H](Cc1ccccc1)C(=O)NCCCl,25
CC[C@H](N)C(=O)NCc1ccc(Cl)cc1,30
NCCNC(=O)[C@H](CCl)c1ccccc1,39
CN(CCCl)C(=O)Cc1ccc(N)cc1,49
CN(C)CN(C=O)Cc1ccc(Cl)cc1,115
CN(C)COC(=N)Cc1ccc(Cl)cc1,140
CO/C(Cc1ccc(Cl)cc1)=N/CCN,143
Cl[C@H]1COCCC[C@@H]1/C=N/c1cc[nH]c1,202

C10H18N2O4 (±3 kJ/mol)

isomer,relative enthalpy (kJ/mol)
CNC(=O)[C@H]1CC[C@H](C(=O)OC)[C@]1(O)NC,0
NC(=O)N[C@H]1CC[C@H](OCCO)C[C@H]1C=O,38
CN(C)[C@H]1CO[C@H]2OCOC[C@H]2[C@@H]1C(N)=O,121
C=C(NO)N1CC[C@H](C(=O)OC)[C@H](OC)C1,314

C19H18N2OS (±1.4 kJ/mol)

isomer,relative enthalpy (kJ/mol)
COc1cc2cscc2cc1/C=N/[C@H]1CCCc2cccnc21,0
COc1cc2cscc2cc1/C=N\[C@H]1CCCc2cccnc21,24

C7H10F2 (±0.8 kJ/mol)

isomer,relative enthalpy (kJ/mol)
C[C@H]1C[C@H]1/C=C/C(F)F,0
C[C@H]1C[C@@H]1/C=C/C(F)F,1
C[C@H]1C[C@@H]1/C=C\C(F)F,3
C[C@H]1C[C@H]1/C=C\C(F)F,9

C11H12BrN7O3S2 (±1.4 kJ/mol)

isomer,relative enthalpy (kJ/mol)
CN(C)c1cc(S(N)(=O)=O)c(/C=N\c2nnns2)c(Br)c1C(N)=O,0
CN(C)c1cc(S(N)(=O)=O)c(/C=N/c2nnns2)c(Br)c1C(N)=O,1

C11H15ClN2 (±1 kJ/mol)

isomer,relative enthalpy (kJ/mol)
C/N=C(\Cc1ccc(Cl)cc1)N(C)C,0
C/N=C(/Cc1ccc(Cl)cc1)N(C)C,17